**Proton affinities, computed (isolated molecules, 298.15 K, ±2 kJ/mol)**

NCC(O)Cc1nn[nH]n1

{"ion_formed": "[NH3+]CC(O)Cc1nn[nH]n1", "atom": "N", "proton_affinity_kj_per_mol": 969.6}
{"ion_formed": "NCC(O)Cc1n[nH][nH+]n1", "atom": "N", "proton_affinity_kj_per_mol": 817.3}

C=CC(O)C(F)(F)F

{"ion_formed": "C=CC([OH2+])C(F)(F)F", "atom": "O", "proton_affinity_kj_per_mol": 729.3}

COC(=O)c1cccc2c1CCC2

{"ion_formed": "COC(=[OH+])c1cccc2c1CCC2", "atom": "O", "proton_affinity_kj_per_mol": 868.6}
{"ion_formed": "C[OH+]C(=O)c1cccc2c1CCC2", "atom": "O", "proton_affinity_kj_per_mol": 776.2}

O=C1C=CCC(C2CC2)C1

{"ion_formed": "[OH+]=C1C=CCC(C2CC2)C1", "atom": "O", "proton_affinity_kj_per_mol": 870.3}